Enthalpies of homolysis of O=C(O)CC(=O)c1ccc(F)cc1 (calculated, gas phase, 298.15 K, ±0.6 kcal/mol)

| bond | radicals formed | enthalpy of homolysis (kcal/mol) |
| --- | --- | --- |
| C-O | O=[C]CC(=O)c1ccc(F)cc1 + hydroxyl radical ([OH]) | 109.5 |
| C-C | O=[C]O + [CH2]C(=O)c1ccc(F)cc1 | 85.4 |
| C-C | [CH2]C(=O)O + O=[C]c1ccc(F)cc1 | 78.5 |
| C-C | O=[C]CC(=O)O + Fc1cc[c]cc1 | 100.2 |
| C-F | O=C(O)CC(=O)c1cc[c]cc1 + fluorine atom ([F]) | 126.7 |
| O-H | [O]C(=O)CC(=O)c1ccc(F)cc1 + hydrogen atom ([H]) | 110.7 |
| C-H | O=C(O)[CH]C(=O)c1ccc(F)cc1 + hydrogen atom ([H]) | 91.4 |
| C-H | O=C(O)CC(=O)c1[c]cc(F)cc1 + hydrogen atom ([H]) | 112.4 |
| C-H | O=C(O)CC(=O)c1c[c]c(F)cc1 + hydrogen atom ([H]) | 115.7 |